Geometry of C=C[C@@H](O)OC/C=C/C(=C)C, C9H14O2, calculated (gas phase, Å, at the energy minimum)

Rotational constants (GHz): 2.059, 0.444, 0.436

25
C9H14O2
O -2.156 -1.755 0.588
H -0.476 -0.779 0.989
H -1.752 -0.242 -1.381
H -1.628 0.532 3.009
H -2.529 -1.240 4.434
C 2.854 1.583 -0.982
H 2.428 2.479 -1.435
C -1.847 -0.450 2.610
C 3.043 -0.561 -2.219
C -0.039 0.944 -0.899
C -1.505 0.668 -0.830
C 0.833 0.123 -1.500
H 0.302 1.853 -0.417
C -1.547 -0.625 1.151
H 3.933 1.609 -1.114
C 2.274 0.344 -1.596
H -2.076 1.495 -1.249
C -2.334 -1.414 3.386
H 0.457 -0.787 -1.959
H -2.537 -2.401 2.993
H 2.613 -1.452 -2.654
H 2.637 1.625 0.086
H -3.098 -1.685 0.770
H 4.113 -0.428 -2.304
O -1.961 0.562 0.521